**Bond dissociation enthalpies, computed (isolated molecules, 298.15 K, ±2 kJ/mol)**

C#Cc1cc(S)[nH]n1

bond	radicals formed	bond dissociation enthalpy (kJ/mol)
S-H	C#Cc1cc([S])[nH]n1 + [H] (hydrogen atom)	319
C-S	C#Cc1c[c][nH]n1 + [SH] (sulfanyl radical)	394
N-H	C#CC1=N[N]C(S)=C1 + [H] (hydrogen atom)	404
C-H	C#Cc1[c]c(S)[nH]n1 + [H] (hydrogen atom)	510
C-H	[C]#Cc1cc(S)[nH]n1 + [H] (hydrogen atom)	549
C-C	[C]#C + Sc1c[c]n[nH]1	598

CSc1cc(C#CCCO)ccc1O

bond	radicals formed	bond dissociation enthalpy (kJ/mol)
C-S	[CH3] (methyl radical) + OCCC#Cc1ccc(O)c([S])c1	266
C-C	[CH2]C#Cc1ccc(O)c(SC)c1 + [CH2]O	308
O-H	CSc1cc(C#CCCO)ccc1[O] + [H] (hydrogen atom)	361
C-H	CSc1cc(C#C[CH]CO)ccc1O + [H] (hydrogen atom)	366
C-S	C[S] + OCCC#Cc1c[c]c(O)cc1	376
C-H	CSc1cc(C#CC[CH]O)ccc1O + [H] (hydrogen atom)	400
C-H	[CH2]Sc1cc(C#CCCO)ccc1O + [H] (hydrogen atom)	401
C-O	[CH2]CC#Cc1ccc(O)c(SC)c1 + [OH] (hydroxyl radical)	402
O-H	CSc1cc(C#CCC[O])ccc1O + [H] (hydrogen atom)	444
C-H	CSc1cc(C#CCCO)[c]cc1O + [H] (hydrogen atom)	476
C-H	CSc1[c]c(C#CCCO)ccc1O + [H] (hydrogen atom)	478
C-O	CSc1[c]ccc(C#CCCO)c1 + [OH] (hydroxyl radical)	479
C-H	CSc1cc(C#CCCO)c[c]c1O + [H] (hydrogen atom)	480
C-C	[C]#Cc1ccc(O)c(SC)c1 + [CH2]CO	510
C-C	CSc1c[c]ccc1O + [C]#CCCO	588